Conformers (calculated, isolated molecules, atoms numbered as in the SMILES, hydrogens last, from a machine-learned potential, ±0.004 eV)

CP(C)[C@@](C)(c1cncnc1)c1nnns1:

conformer: shape | energy above the lowest (eV)
1: C1-P2-C4-C5 -176°; P2-C4-C6-C7 127°; P2-C4-C12-N13 -69° | 0.000
2: C1-P2-C4-C5 -70°; P2-C4-C6-C7 82°; P2-C4-C12-N13 -157° | 0.018
3: C1-P2-C4-C5 164°; P2-C4-C6-C7 178°; P2-C4-C12-N13 85° | 0.019
4: C1-P2-C4-C5 -65°; P2-C4-C6-C7 54°; P2-C4-C12-N13 62° | 0.032
5: C1-P2-C4-C5 -166°; P2-C4-C6-C7 82°; P2-C4-C12-N13 -50° | 0.033

CP(C)[C@@H]([C@H]1CC[C@@H](Br)CC1)[C@@H](C(N)=O)C(=O)c1cnon1:

1: C1-P2-C4-C5 -98°; P2-C4-C5-C6 -68°; P2-C4-C12-C13 62°; C4-C12-C13-N14 66°; C12-C13-N14-H41 174°; C4 on C5 equatorial; Br9 on C8 axial; hydrogen bond N14-H···O17 2.10 Å | 0.000
2: C1-P2-C4-C5 -98°; P2-C4-C5-C6 -67°; P2-C4-C12-C13 63°; C4-C12-C13-N14 63°; C12-C13-N14-H41 -3°; C4 on C5 equatorial; Br9 on C8 axial; hydrogen bond N14-H···N22 2.11 Å | 0.098
3: C1-P2-C4-C5 65°; P2-C4-C5-C6 97°; P2-C4-C12-C13 59°; C4-C12-C13-N14 -146°; C12-C13-N14-H41 -3°; C4 on C5 equatorial; Br9 on C8 axial | 0.101
4: C1-P2-C4-C5 155°; P2-C4-C5-C6 -93°; P2-C4-C12-C13 -78°; C4-C12-C13-N14 84°; C12-C13-N14-H41 15°; C4 on C5 equatorial; Br9 on C8 axial; hydrogen bond N14-H···O17 2.11 Å | 0.129
5: C1-P2-C4-C5 105°; P2-C4-C5-C6 -61°; P2-C4-C12-C13 72°; C4-C12-C13-N14 38°; C12-C13-N14-H41 170°; C4 on C5 equatorial; Br9 on C8 axial; hydrogen bond N14-H···N22 2.21 Å | 0.184

CP(C)[C@@H]([C@H]1CC[C@H](Br)CC1)[C@@H](C(N)=O)C(=O)c1cnon1:

1: C1-P2-C4-C5 158°; P2-C4-C5-C6 -68°; P2-C4-C12-C13 62°; C4-C12-C13-N14 68°; C12-C13-N14-H41 174°; C4 on C5 equatorial; Br9 on C8 equatorial; hydrogen bond N14-H···O17 2.09 Å | 0.000
2: C1-P2-C4-C5 52°; P2-C4-C5-C6 61°; P2-C4-C12-C13 -33°; C4-C12-C13-N14 95°; C12-C13-N14-H41 7°; C4 on C5 equatorial; Br9 on C8 equatorial; hydrogen bond N14-H···O17 1.99 Å | 0.166
3: C1-P2-C4-C5 -50°; P2-C4-C5-C6 107°; P2-C4-C12-C13 43°; C4-C12-C13-N14 64°; C12-C13-N14-H41 -4°; C4 on C5 equatorial; Br9 on C8 equatorial | 0.246
4: C1-P2-C4-C5 -104°; P2-C4-C5-C6 84°; P2-C4-C12-C13 65°; C4-C12-C13-N14 -145°; C12-C13-N14-H41 -171°; C4 on C5 equatorial; Br9 on C8 equatorial | 0.262
5: C1-P2-C4-C5 168°; P2-C4-C5-C6 153°; P2-C4-C12-C13 54°; C4-C12-C13-N14 67°; C12-C13-N14-H41 -176°; C4 on C5 equatorial; Br9 on C8 equatorial; hydrogen bond N14-H···N22 2.16 Å | 0.270

CP(C)[C@@H]([C@H]1CC[C@H](Br)CC1)[C@H](C(N)=O)C(=O)c1cnon1:

1: C1-P2-C4-C5 65°; P2-C4-C5-C6 90°; P2-C4-C12-C13 169°; C4-C12-C13-N14 -69°; C12-C13-N14-H41 178°; C4 on C5 equatorial; Br9 on C8 equatorial; hydrogen bond N14-H···N22 2.07 Å | 0.000
2: C1-P2-C4-C5 145°; P2-C4-C5-C6 70°; P2-C4-C12-C13 -177°; C4-C12-C13-N14 -70°; C12-C13-N14-H41 -16°; C4 on C5 equatorial; Br9 on C8 equatorial; hydrogen bond N14-H···O17 2.10 Å | 0.013
3: C1-P2-C4-C5 91°; P2-C4-C5-C6 165°; P2-C4-C12-C13 -79°; C4-C12-C13-N14 -153°; C12-C13-N14-H41 178°; C4 on C5 equatorial; Br9 on C8 equatorial; hydrogen bond N14-H···O17 1.98 Å | 0.055
4: C1-P2-C4-C5 105°; P2-C4-C5-C6 154°; P2-C4-C12-C13 163°; C4-C12-C13-N14 152°; C12-C13-N14-H41 172°; C4 on C5 equatorial; Br9 on C8 equatorial | 0.072
5: C1-P2-C4-C5 -101°; P2-C4-C5-C6 171°; P2-C4-C12-C13 53°; C4-C12-C13-N14 76°; C12-C13-N14-H41 175°; C4 on C5 equatorial; Br9 on C8 equatorial | 0.105

CP(C)[C@@H](C[C@@]1(Br)S[C@@H]1C(=O)[C@H]1CCC[C@H]1NO)S(N)(=O)=O:

1: C1-P2-C4-C5 174°; P2-C4-C5-C6 -140°; C4-C5-C6-Br7 66°; S8-C9-C10-O11 34°; C9-C10-C12-C13 152°; hydrogen bond O18-H···O21 1.97 Å | 0.000
2: C1-P2-C4-C5 -65°; P2-C4-C5-C6 -125°; C4-C5-C6-Br7 63°; S8-C9-C10-O11 103°; C9-C10-C12-C13 162°; hydrogen bond N20-H···O18 2.05 Å | 0.095
3: C1-P2-C4-C5 -94°; P2-C4-C5-C6 -168°; C4-C5-C6-Br7 55°; S8-C9-C10-O11 -28°; C9-C10-C12-C13 159°; hydrogen bond O18-H···O11 2.13 Å | 0.126
4: C1-P2-C4-C5 -27°; P2-C4-C5-C6 -77°; C4-C5-C6-Br7 -51°; S8-C9-C10-O11 16°; C9-C10-C12-C13 164° | 0.145
5: C1-P2-C4-C5 166°; P2-C4-C5-C6 -55°; C4-C5-C6-Br7 -57°; S8-C9-C10-O11 -10°; C9-C10-C12-C13 80°; hydrogen bond N17-H···O11 2.23 Å | 0.150

CP(C)[C@@H](C[C@@]1(Br)S[C@H]1C(=O)[C@@H]1CCC[C@@H]1NO)S(N)(=O)=O:

1: C1-P2-C4-C5 45°; P2-C4-C5-C6 -165°; C4-C5-C6-Br7 47°; S8-C9-C10-O11 35°; C9-C10-C12-C13 -26° | 0.000
2: C1-P2-C4-C5 -35°; P2-C4-C5-C6 -166°; C4-C5-C6-Br7 49°; S8-C9-C10-O11 38°; C9-C10-C12-C13 -155° | 0.006
3: C1-P2-C4-C5 161°; P2-C4-C5-C6 -146°; C4-C5-C6-Br7 53°; S8-C9-C10-O11 38°; C9-C10-C12-C13 -161°; hydrogen bond N20-H···O11 1.99 Å | 0.026
4: C1-P2-C4-C5 -23°; P2-C4-C5-C6 -169°; C4-C5-C6-Br7 52°; S8-C9-C10-O11 47°; C9-C10-C12-C13 179°; hydrogen bond N20-H···O11 2.06 Å | 0.159
5: C1-P2-C4-C5 -161°; P2-C4-C5-C6 -160°; C4-C5-C6-Br7 47°; S8-C9-C10-O11 34°; C9-C10-C12-C13 -155° | 0.199